Vibrations (computed, isolated molecules, harmonic)

**COC(=O)c1ccc(/C=C\C=O)cc1/N=C/[C@H]1CO1, C14H13NO4**

Harmonic vibrations (cm^-1): 26, 30, 43, 54, 72, 81, 95, 125, 140, 155, 166, 175, 214, 250, 266, 287, 304, 334, 362, 401, 426, 442, 465, 491, 565, 588, 614, 637, 716, 726, 761, 777, 811, 829, 858, 862, 878, 923, 926, 970, 983, 997, 1004, 1010, 1024, 1089, 1095, 1121, 1156, 1165, 1173, 1174, 1186, 1212, 1222, 1227, 1248, 1259, 1284, 1305, 1333, 1343, 1388, 1415, 1447, 1459, 1478, 1496, 1508, 1527, 1530, 1595, 1653, 1664, 1733, 1736, 1771, 2978, 3066, 3075, 3116, 3148, 3151, 3177, 3181, 3188, 3189, 3195, 3216, 3220
Zero-point energy: 645 kJ/mol
Entropy at 298.15 K (vibrations below 60 cm^-1 counted as 60): 583.5 J/(mol K)
Rotational constants (GHz): 0.426, 0.248, 0.163

**COC(=O)c1ccc(CC[C@H]2CCNCO2)nc1, C13H18N2O3**

Harmonic vibrations (cm^-1): 20, 26, 33, 56, 84, 101, 132, 150, 167, 177, 232, 268, 310, 319, 345, 364, 382, 403, 417, 456, 492, 499, 552, 570, 636, 646, 654, 742, 760, 789, 804, 824, 851, 854, 871, 899, 941, 949, 982, 984, 1001, 1002, 1004, 1038, 1049, 1065, 1081, 1102, 1144, 1160, 1160, 1186, 1187, 1200, 1225, 1246, 1251, 1262, 1273, 1285, 1314, 1327, 1343, 1353, 1371, 1376, 1382, 1398, 1412, 1422, 1423, 1478, 1479, 1482, 1489, 1496, 1499, 1507, 1509, 1517, 1525, 1612, 1647, 1781, 3022, 3034, 3043, 3050, 3059, 3062, 3067, 3085, 3094, 3103, 3113, 3131, 3149, 3180, 3194, 3200, 3220, 3515
Zero-point energy: 802 kJ/mol
Entropy at 298.15 K (vibrations below 60 cm^-1 counted as 60): 547.9 J/(mol K)
Rotational constants (GHz): 1.095, 0.161, 0.157

**COC(=O)c1ccc(CN)c2c(S(N)(=O)=O)cccc12, C13H14N2O4S**

Harmonic vibrations (cm^-1): 19, 40, 56, 90, 109, 122, 158, 161, 169, 197, 220, 230, 266, 293, 296, 310, 325, 342, 360, 385, 434, 461, 483, 487, 497, 516, 532, 557, 570, 616, 640, 667, 679, 770, 780, 784, 797, 811, 838, 842, 868, 903, 929, 956, 968, 980, 1002, 1008, 1027, 1069, 1082, 1128, 1157, 1168, 1176, 1185, 1194, 1207, 1215, 1229, 1235, 1252, 1294, 1314, 1344, 1366, 1398, 1405, 1433, 1446, 1477, 1489, 1496, 1508, 1556, 1571, 1621, 1637, 1646, 1652, 1654, 1773, 3039, 3067, 3151, 3177, 3179, 3183, 3202, 3212, 3217, 3228, 3246, 3488, 3575, 3593
Zero-point energy: 697 kJ/mol
Entropy at 298.15 K (vibrations below 60 cm^-1 counted as 60): 565.3 J/(mol K)
Rotational constants (GHz): 0.624, 0.204, 0.166

**COC(=O)c1ccc(CN[C@H]2[C@H]3CCN[C@]34CNCC[C@@]24S)nn1, C16H23N5O2S**

Harmonic vibrations (cm^-1): 14, 24, 27, 45, 70, 93, 106, 138, 150, 163, 165, 168, 188, 206, 224, 242, 261, 296, 300, 313, 336, 346, 350, 370, 393, 400, 407, 459, 481, 487, 510, 562, 577, 602, 624, 650, 663, 670, 727, 740, 764, 788, 794, 796, 817, 846, 857, 858, 878, 888, 897, 908, 915, 956, 980, 982, 991, 1008, 1027, 1032, 1058, 1063, 1069, 1083, 1098, 1099, 1111, 1129, 1139, 1141, 1161, 1164, 1175, 1179, 1186, 1188, 1214, 1219, 1224, 1229, 1244, 1248, 1267, 1274, 1278, 1298, 1308, 1318, 1323, 1328, 1350, 1353, 1371, 1393, 1401, 1410, 1440, 1460, 1479, 1484, 1486, 1486, 1496, 1498, 1499, 1506, 1508, 1518, 1530, 1600, 1626, 1773, 2690, 2973, 2990, 3003, 3009, 3052, 3066, 3067, 3069, 3071, 3076, 3084, 3087, 3106, 3115, 3135, 3148, 3185, 3208, 3223, 3515, 3542, 3547
Zero-point energy: 1029 kJ/mol
Entropy at 298.15 K (vibrations below 60 cm^-1 counted as 60): 641.0 J/(mol K)
Rotational constants (GHz): 0.530, 0.096, 0.088

**COC(=O)c1ccc(CN[C@H]2[C@H]3CCN[C@@]34CNCC[C@@]24S)nn1, C16H23N5O2S**

Harmonic vibrations (cm^-1): 11, 17, 29, 44, 62, 78, 112, 139, 147, 152, 155, 166, 180, 195, 212, 225, 249, 253, 286, 304, 318, 329, 353, 360, 365, 390, 422, 443, 489, 500, 512, 522, 577, 590, 605, 649, 666, 695, 742, 743, 788, 794, 799, 818, 838, 847, 853, 858, 875, 878, 893, 905, 921, 936, 949, 976, 1006, 1012, 1015, 1022, 1039, 1049, 1064, 1065, 1084, 1110, 1112, 1138, 1156, 1172, 1174, 1177, 1186, 1191, 1200, 1210, 1215, 1230, 1232, 1249, 1250, 1267, 1273, 1274, 1291, 1317, 1330, 1335, 1363, 1365, 1376, 1383, 1399, 1402, 1414, 1426, 1452, 1463, 1473, 1479, 1487, 1493, 1498, 1498, 1502, 1505, 1506, 1512, 1518, 1606, 1629, 1775, 2695, 2938, 2952, 3019, 3020, 3054, 3063, 3063, 3068, 3068, 3072, 3074, 3107, 3109, 3124, 3128, 3150, 3187, 3199, 3224, 3470, 3492, 3496
Zero-point energy: 1028 kJ/mol
Entropy at 298.15 K (vibrations below 60 cm^-1 counted as 60): 649.9 J/(mol K)
Rotational constants (GHz): 0.496, 0.091, 0.087

**COC(=O)c1ccc(CNCN)c(F)c1, C10H13FN2O2**

Harmonic vibrations (cm^-1): 30, 39, 51, 85, 94, 133, 147, 165, 189, 224, 257, 297, 313, 319, 327, 378, 412, 460, 526, 531, 558, 592, 655, 738, 756, 778, 805, 825, 849, 869, 918, 926, 935, 941, 984, 1027, 1073, 1111, 1129, 1149, 1160, 1187, 1203, 1212, 1221, 1248, 1286, 1308, 1326, 1350, 1369, 1393, 1415, 1458, 1480, 1484, 1496, 1499, 1508, 1525, 1539, 1626, 1668, 1670, 1780, 2999, 3051, 3059, 3067, 3105, 3150, 3180, 3181, 3222, 3226, 3509, 3514, 3596
Zero-point energy: 597 kJ/mol
Entropy at 298.15 K (vibrations below 60 cm^-1 counted as 60): 513.8 J/(mol K)
Rotational constants (GHz): 1.254, 0.267, 0.250